Computed conformers (gas phase, atoms numbered as in the SMILES, hydrogens last, ±0.004 eV)

C/C(=C\C(C)C)c1ccc(C)cc1

conformer: shape | energy above the lowest (eV)
1: C2-C3-C4-C5 125°; C1-C2-C7-C8 -147° | 0.000
2: C2-C3-C4-C5 68°; C1-C2-C7-C8 -146° | 0.141

C/C(=C/C(C)C)c1ccncc1

1: C2-C3-C4-C5 -117°; C1-C2-C7-C8 80° | 0.000
2: C2-C3-C4-C5 96°; C1-C2-C7-C8 -76° | 0.136

C/C(=C\C(F)(F)F)C(C)C

1: C2-C3-C4-F5 63°; C1-C2-C8-C9 61° | 0.000
2: C2-C3-C4-F5 -65°; C1-C2-C8-C9 173° | 0.004